Conformers (calculated, isolated molecules, atoms numbered as in the SMILES, hydrogens last, ±0.4 kJ/mol)

**COC(=O)c1cc(NN)ccc1NO**

conformer,shape,relative energy (kJ/mol)
1,C1-O2-C3-O4 -1°; O2-C3-C5-C6 -5°; C6-C7-N8-N9 -25°; C7-N8-N9-H20 85°; C11-C12-N13-O14 -32°; hydrogen bond N13-H···O4 1.95 Å,0.0
2,C1-O2-C3-O4 0°; O2-C3-C5-C6 -6°; C6-C7-N8-N9 -154°; C7-N8-N9-H20 -151°; C11-C12-N13-O14 -31°; hydrogen bond N13-H···O4 1.95 Å,4.9
3,C1-O2-C3-O4 0°; O2-C3-C5-C6 171°; C6-C7-N8-N9 23°; C7-N8-N9-H20 33°; C11-C12-N13-O14 -31°,8.6
4,C1-O2-C3-O4 0°; O2-C3-C5-C6 5°; C6-C7-N8-N9 24°; C7-N8-N9-H20 33°; C11-C12-N13-O14 30°; hydrogen bond N13-H···O4 1.94 Å,9.5
5,C1-O2-C3-O4 0°; O2-C3-C5-C6 170°; C6-C7-N8-N9 -152°; C7-N8-N9-H20 32°; C11-C12-N13-O14 -29°,11.0

**COC(=O)c1cc(NN)nc(P(C)C)c1C**

conformer,shape,relative energy (kJ/mol)
1,C1-O2-C3-O4 1°; O2-C3-C5-C6 25°; C6-C7-N8-N9 165°; C7-N8-N9-H22 -26°; N10-C11-P12-C13 109°,0.0
2,C1-O2-C3-O4 1°; O2-C3-C5-C6 27°; C6-C7-N8-N9 25°; C7-N8-N9-H22 95°; N10-C11-P12-C13 108°,3.4
3,C1-O2-C3-O4 -1°; O2-C3-C5-C6 148°; C6-C7-N8-N9 25°; C7-N8-N9-H22 35°; N10-C11-P12-C13 -109°,4.3
4,C1-O2-C3-O4 1°; O2-C3-C5-C6 -143°; C6-C7-N8-N9 -165°; C7-N8-N9-H22 -85°; N10-C11-P12-C13 56°,5.5

**COC(=O)c1cc(NN)ncn1**

conformer,shape,relative energy (kJ/mol)
1,C1-O2-C3-O4 0°; O2-C3-C5-C6 179°; C6-C7-N8-N9 169°; C7-N8-N9-H18 -33°,0.0
2,C1-O2-C3-O4 0°; O2-C3-C5-C6 178°; C6-C7-N8-N9 -15°; C7-N8-N9-H18 -44°,2.5
3,C1-O2-C3-O4 0°; O2-C3-C5-C6 176°; C6-C7-N8-N9 -16°; C7-N8-N9-H18 137°,3.7
4,C1-O2-C3-O4 0°; O2-C3-C5-C6 0°; C6-C7-N8-N9 -168°; C7-N8-N9-H18 32°,5.8

**COC(=O)c1cc(NO)ccc1O**

conformer,shape,relative energy (kJ/mol)
1,C1-O2-C3-O4 1°; O2-C3-C5-C6 1°; C6-C7-N8-O9 -23°; C7-N8-O9-H19 122°; C11-C12-O13-H22 180°; hydrogen bond O13-H···O4 1.75 Å,0.0
2,C1-O2-C3-O4 0°; O2-C3-C5-C6 0°; C6-C7-N8-O9 144°; C7-N8-O9-H19 126°; C11-C12-O13-H22 -180°; hydrogen bond O13-H···O4 1.76 Å,0.9
3,C1-O2-C3-O4 0°; O2-C3-C5-C6 179°; C6-C7-N8-O9 -24°; C7-N8-O9-H19 121°; C11-C12-O13-H22 -180°,14.4

**COC(=O)c1cc(Nc2nnncc2C(=O)OC)nc(F)n1**

conformer,shape,relative energy (kJ/mol)
1,C1-O2-C3-O4 0°; O2-C3-C5-C6 175°; C6-C7-N8-C9 -1°; C7-N8-C9-N10 0°; C13-C14-C15-O16 180°; hydrogen bond N8-H···O16 1.91 Å,0.0
2,C1-O2-C3-O4 0°; O2-C3-C5-C6 -174°; C6-C7-N8-C9 1°; C7-N8-C9-N10 0°; C13-C14-C15-O16 -1°,8.5
3,C1-O2-C3-O4 0°; O2-C3-C5-C6 3°; C6-C7-N8-C9 -1°; C7-N8-C9-N10 1°; C13-C14-C15-O16 -1°,11.0

**COC(=O)c1cc(O)c(C(=O)Oc2ccccc2)cn1**

conformer,shape,relative energy (kJ/mol)
1,C1-O2-C3-O4 0°; O2-C3-C5-C6 177°; C6-C7-O8-H25 180°; C7-C9-C10-O11 0°; C9-C10-O12-C13 -179°; hydrogen bond O8-H···O11 1.76 Å,0.0
2,C1-O2-C3-O4 0°; O2-C3-C5-C6 -179°; C6-C7-O8-H25 -180°; C7-C9-C10-O11 0°; C9-C10-O12-C13 180°; hydrogen bond O8-H···O11 1.76 Å,0.0
3,C1-O2-C3-O4 0°; O2-C3-C5-C6 6°; C6-C7-O8-H25 180°; C7-C9-C10-O11 0°; C9-C10-O12-C13 -180°; hydrogen bond O8-H···O11 1.76 Å,4.8
4,C1-O2-C3-O4 0°; O2-C3-C5-C6 179°; C6-C7-O8-H25 -180°; C7-C9-C10-O11 179°; C9-C10-O12-C13 -180°,14.8